Reaction enthalpies from bond strengths (computed, gas phase, 298.15 K, bond dissociation enthalpies in kcal/mol, ±0.5 kcal/mol)

CC(=O)OCC(S)Br + chloromethane, CCl → CCC(S)Br + CC(=O)OCl; broken C-O in CC(=O)OCC(S)Br 86.8, C-Cl in chloromethane, CCl 83.6; formed C-C in CCC(S)Br 88.5, O-Cl in CC(=O)OCl 47.0; ΔH 170.4 - 135.5 = 34.9 kcal/mol

FC(F)(F)C1CS1 + hydrogen chloride, Cl → FC(F)(F)C1(Cl)CS1 + hydrogen, [H][H]; broken C-H in FC(F)(F)C1CS1 102.1, Cl-H in hydrogen chloride, Cl 103.0; formed C-Cl in FC(F)(F)C1(Cl)CS1 80.7, H-H in hydrogen, [H][H] 104.1; ΔH 205.1 - 184.8 = 20.3 kcal/mol

C=C(C)COP(=O)(OC)OC + hydrogen peroxide, OO → C=C(C)O + COP(=O)(OC)OCO; broken C-C in C=C(C)COP(=O)(OC)OC 98.6, O-O in hydrogen peroxide, OO 50.1; formed C-O in C=C(C)O 109.7, C-O in COP(=O)(OC)OCO 103.1; ΔH 148.7 - 212.8 = -64.1 kcal/mol

methylphosphonic acid, CP(=O)(O)O + chlorine, ClCl → hydrogen chloride, Cl + O=P(O)(O)CCl; broken H-C in methylphosphonic acid, CP(=O)(O)O 103.9, Cl-Cl in chlorine, ClCl 57.8; formed H-Cl in hydrogen chloride, Cl 103.0, C-Cl in O=P(O)(O)CCl 80.0; ΔH 161.7 - 183.0 = -21.3 kcal/mol